Computed positions (Å), relaxed molecules. Atoms in the order of the SMILES, hydrogens last

## CC[C@H]1C(=O)NC(=O)[C@@H]1Cc1ccccc1

atom  x (Å)  y (Å)  z (Å)
C1    -2.25  2.30   -0.67
C2    -2.06  1.12   -1.61
C3    -0.96  0.18   -1.14
C4    -0.88  -1.05  -2.03
O5    -1.79  -1.75  -2.39
N6    0.45   -1.24  -2.37
C7    1.31   -0.28  -1.88
O8    2.50   -0.27  -2.03
C9    0.46   0.76   -1.16
C10   1.08   1.13   0.20
C11   1.06   0.00   1.20
C12   0.05   -0.08  2.16
C13   0.00   -1.14  3.06
C14   0.97   -2.13  3.01
C15   1.99   -2.06  2.07
C16   2.04   -1.00  1.17
H17   -2.50  1.96   0.34
H18   -3.06  2.95   -1.01
H19   -1.35  2.91   -0.60
H20   -1.82  1.48   -2.61
H21   -2.98  0.55   -1.69
H22   -1.20  -0.19  -0.14
H23   0.77   -2.02  -2.92
H24   0.49   1.65   -1.79
H25   0.53   1.98   0.61
H26   2.11   1.45   0.02
H27   -0.71  0.69   2.21
H28   -0.79  -1.19  3.79
H29   0.94   -2.96  3.71
H30   2.76   -2.82  2.04
H31   2.83   -0.94  0.44

Bonds of each atom but hydrogen, with their lengths:
C1: C2 1.52, H17 1.09, H18 1.09, H19 1.09
C2: C1 1.52, C3 1.52, H20 1.09, H21 1.09
C3: C2 1.52, C4 1.52, C9 1.53, H22 1.09
C4: C3 1.52, O5 1.20, N6 1.39
O5: C4 1.20
N6: C4 1.39, C7 1.38, H23 1.01
C7: N6 1.38, O8 1.20, C9 1.52
O8: C7 1.20
C9: C3 1.53, C7 1.52, C10 1.54, H24 1.09
C10: C9 1.54, C11 1.51, H25 1.09, H26 1.09
C11: C10 1.51, C12 1.40, C16 1.40
C12: C11 1.40, C13 1.39, H27 1.08
C13: C12 1.39, C14 1.39, H28 1.08
C14: C13 1.39, C15 1.39, H29 1.09
C15: C14 1.39, C16 1.39, H30 1.08
C16: C11 1.40, C15 1.39, H31 1.08

Angles: C1–C2–C3 112°, C2–C3–C4 111°, C2–C3–C9 116°, C4–C3–C9 104°, C3–C4–O5 127°, C3–C4–N6 108°, O5–C4–N6 125°, C4–N6–C7 115°, N6–C7–O8 125°, N6–C7–C9 107°, O8–C7–C9 127°, C3–C9–C7 105°, C3–C9–C10 117°, C7–C9–C10 111°, C9–C10–C11 114°, C10–C11–C12 121°, C10–C11–C16 121°, C12–C11–C16 119°, C11–C12–C13 121°, C12–C13–C14 120°, C13–C14–C15 120°, C14–C15–C16 120°, C11–C16–C15 120°

## O=C(OCc1cccs1)OCC(F)(F)F

atom  x (Å)  y (Å)  z (Å)
O1    0.62   0.46   1.03
C2    0.64   -0.58  0.42
O3    -0.39  -1.37  0.15
C4    -1.67  -0.86  0.61
C5    -2.24  0.14   -0.34
C6    -2.11  1.50   -0.29
C7    -2.76  2.15   -1.37
C8    -3.36  1.26   -2.22
S9    -3.15  -0.35  -1.71
O10   1.73   -1.14  -0.13
C11   2.95   -0.47  0.12
C12   3.69   -1.17  1.23
F13   4.02   -2.42  0.90
F14   2.98   -1.22  2.35
F15   4.83   -0.51  1.49
H16   -2.29  -1.75  0.68
H17   -1.54  -0.42  1.59
H18   -1.56  2.01   0.49
H19   -2.78  3.22   -1.52
H20   -3.92  1.48   -3.11
H21   3.55   -0.53  -0.78
H22   2.77   0.56   0.41

Bonds of each atom but hydrogen, with their lengths:
O1: C2 1.21
C2: O1 1.21, O3 1.33, O10 1.34
O3: C2 1.33, C4 1.45
C4: O3 1.45, C5 1.49, H16 1.09, H17 1.08
C5: C4 1.49, C6 1.37, S9 1.72
C6: C5 1.37, C7 1.42, H18 1.08
C7: C6 1.42, C8 1.37, H19 1.08
C8: C7 1.37, S9 1.70, H20 1.07
S9: C5 1.72, C8 1.70
O10: C2 1.34, C11 1.41
C11: O10 1.41, C12 1.51, H21 1.08, H22 1.09
C12: C11 1.51, F13 1.33, F14 1.33, F15 1.34
F13: C12 1.33
F14: C12 1.33
F15: C12 1.34

Angles: O1–C2–O3 127°, O1–C2–O10 125°, O3–C2–O10 107°, C2–O3–C4 114°, O3–C4–C5 112°, C4–C5–C6 127°, C4–C5–S9 121°, C6–C5–S9 111°, C5–C6–C7 113°, C6–C7–C8 112°, C7–C8–S9 112°, C5–S9–C8 92°, C2–O10–C11 115°, O10–C11–C12 110°, C11–C12–F13 112°, C11–C12–F14 112°, C11–C12–F15 109°, F13–C12–F14 108°, F13–C12–F15 107°, F14–C12–F15 108°